Conformers, computed (isolated molecules, atoms numbered as in the SMILES, hydrogens last, ±0.1 kcal/mol)

**CN1C[C@@H](NN)C[C@]1(F)[C@@](C)(F)C(N)=O**

conformer: shape | relative energy (kcal/mol)
1: C3-C4-N5-N6 -173°; C4-N5-N6-H23 -87°; C7-C8-C10-C11 60°; C8-C10-C13-N14 -116°; C10-C13-N14-H30 176° | 0.00
2: C3-C4-N5-N6 -60°; C4-N5-N6-H23 -86°; C7-C8-C10-C11 54°; C8-C10-C13-N14 -114°; C10-C13-N14-H30 -3° | 0.76
3: C3-C4-N5-N6 -179°; C4-N5-N6-H23 82°; C7-C8-C10-C11 57°; C8-C10-C13-N14 -116°; C10-C13-N14-H30 6° | 1.00
4: C3-C4-N5-N6 -172°; C4-N5-N6-H23 -85°; C7-C8-C10-C11 -73°; C8-C10-C13-N14 -94°; C10-C13-N14-H30 7° | 1.86
5: C3-C4-N5-N6 -70°; C4-N5-N6-H23 -85°; C7-C8-C10-C11 -73°; C8-C10-C13-N14 -94°; C10-C13-N14-H30 174° | 1.87

**CN1C[C@@H](O)C[C@@H]2CC[C@@H]([N+](=O)[O-])[C@@H]21**

1: C3-C4-O5-H21 69°; C9-C10-N11-O12 -135°; C1 on N2 equatorial; O5 on C4 equatorial; C8 on C7 axial; C10 on C14 equatorial | 0.00
2: C3-C4-O5-H21 179°; C9-C10-N11-O12 50°; C1 on N2 equatorial; O5 on C4 equatorial; C8 on C7 axial; C10 on C14 equatorial | 0.01
3: C3-C4-O5-H21 -68°; C9-C10-N11-O12 21°; C1 on N2 equatorial; O5 on C4 equatorial; C8 on C7 axial; C10 on C14 equatorial | 0.33
4: C3-C4-O5-H21 70°; C9-C10-N11-O12 17°; C1 on N2 equatorial; O5 on C4 equatorial; C8 on C7 axial; C10 on C14 equatorial | 0.34
5: C3-C4-O5-H21 -172°; C9-C10-N11-O12 40° | 1.65

**CN1C[C@@H](O)C[C@@H]2CC[C@@H]([N+](=O)[O-])[C@H]21**

1: C3-C4-O5-H21 38°; C9-C10-N11-O12 39°; C1 on N2 equatorial; O5 on C4 axial; C8 on C7 equatorial; C10 on C14 equatorial | 0.00
2: C3-C4-O5-H21 -180°; C9-C10-N11-O12 35°; C1 on N2 equatorial; O5 on C4 axial; C8 on C7 equatorial; C10 on C14 equatorial | 3.43
3: C3-C4-O5-H21 66°; C9-C10-N11-O12 39° | 7.65
4: C3-C4-O5-H21 -180°; C9-C10-N11-O12 48°; C1 on N2 axial; O5 on C4 axial; C8 on C7 equatorial; C10 on C14 equatorial | 7.85

**CN1C[C@@H](O)C[C@@H]2CC[C@H]([N+](=O)[O-])[C@@H]21**

1: C3-C4-O5-H21 -172°; C9-C10-N11-O12 141° | 0.00
2: C3-C4-O5-H21 -59°; C9-C10-N11-O12 -38° | 0.63
3: C3-C4-O5-H21 60°; C9-C10-N11-O12 -39° | 1.19
4: C3-C4-O5-H21 -61°; C9-C10-N11-O12 -34° | 1.46
5: C3-C4-O5-H21 58°; C9-C10-N11-O12 -35° | 2.11

**CN1C[C@@H](O)C[C@@H]2CC[C@H]([N+](=O)[O-])[C@H]21**

1: C3-C4-O5-H21 35°; C9-C10-N11-O12 114°; C1 on N2 equatorial; O5 on C4 axial; C8 on C7 equatorial; C10 on C14 equatorial | 0.00
2: C3-C4-O5-H21 -174°; C9-C10-N11-O12 118°; C1 on N2 equatorial; O5 on C4 axial; C8 on C7 equatorial; C10 on C14 equatorial | 3.01
3: C3-C4-O5-H21 -68°; C9-C10-N11-O12 130° | 8.01

**CN1C[C@@H](O[C@@H](N)Br)[C@@](C)(/C=C/c2cccnc2)C[C@@H]1C(F)(F)F**

1: C3-C4-O5-C6 -85°; C4-O5-C6-N7 165°; O5-C6-N7-H32 51°; C4-C9-C11-C12 138°; C11-C12-C13-C14 158°; C1 on N2 equatorial; O5 on C4 equatorial; C10 on C9 equatorial; C11 on C9 axial; C21 on C20 equatorial | 0.00
2: C3-C4-O5-C6 -86°; C4-O5-C6-N7 167°; O5-C6-N7-H32 -61°; C4-C9-C11-C12 136°; C11-C12-C13-C14 0°; C1 on N2 axial; O5 on C4 equatorial; C10 on C9 equatorial; C11 on C9 axial; C21 on C20 equatorial | 3.98
3: C3-C4-O5-C6 -47°; C4-O5-C6-N7 178°; O5-C6-N7-H32 50°; C4-C9-C11-C12 133°; C11-C12-C13-C14 2°; C1 on N2 equatorial; O5 on C4 axial; C10 on C9 axial; C11 on C9 equatorial; C21 on C20 axial | 6.02
4: C3-C4-O5-C6 -130°; C4-O5-C6-N7 85°; O5-C6-N7-H32 56°; C4-C9-C11-C12 -115°; C11-C12-C13-C14 166° | 7.50
5: C3-C4-O5-C6 -113°; C4-O5-C6-N7 -56°; O5-C6-N7-H32 175°; C4-C9-C11-C12 124°; C11-C12-C13-C14 162° | 7.70